## Enthalpies of homolysis (computed, gas phase, 298.15 K, from a machine-learned potential, ±2 kJ/mol)

### C#CCP(=O)(O)O

bond: radicals formed, enthalpy of homolysis (kJ/mol)
C-C: [C]#C + [CH2]P(=O)(O)O, 517.3
C-P: C#C[CH2] + O=[P](O)O, 332.4
O-P: C#CC[P](=O)O + [OH], 507.9
C-H: [C]#CCP(=O)(O)O + [H], 559.8
C-H: C#C[CH]P(=O)(O)O + [H], 377.8
O-H: C#CCP([O])(=O)O + [H], 483.8

### NC(=O)C1CC(S)CO1

C-N: [NH2] + O=[C]C1CC(S)CO1, 428.0
C-C: N[C]=O + SC1C[CH]OC1, 351.8
C-S: NC(=O)C1C[CH]CO1 + [SH], 305.0
N-H: [NH]C(=O)C1CC(S)CO1 + [H], 483.4
C-H: NC(=O)[C]1CC(S)CO1 + [H], 362.8
C-H: NC(=O)C1[CH]C(S)CO1 + [H], 407.0
C-H: NC(=O)C1C[C](S)CO1 + [H], 391.3
S-H: NC(=O)C1CC([S])CO1 + [H], 367.4
C-H: NC(=O)C1CC(S)[CH]O1 + [H], 390.7

### C1CC2SCSC2N1

C-H: [CH]1CC2SCSC2N1 + [H], 387.0
C-H: [CH]1CNC2SCSC12 + [H], 403.4
C-H: C1C[C]2SCSC2N1 + [H], 382.9
C-H: [CH]1SC2CCNC2S1 + [H], 367.8
C-H: C1CC2SCS[C]2N1 + [H], 366.9
N-H: C1CC2SCSC2[N]1 + [H], 393.8

### CP(C)NC(=O)NC=O

C-P: [CH3] + C[P]NC(=O)NC=O, 314.2
N-P: C[P]C + [NH]C(=O)NC=O, 382.3
C-N: CP(C)[NH] + O=[C]NC=O, 377.0
C-N: CP(C)N[C]=O + [NH]C=O, 432.5
C-N: CP(C)NC([NH])=O + [CH]=O, 427.0
C-H: [CH2]P(C)NC(=O)NC=O + [H], 415.2
N-H: CP(C)[N]C(=O)NC=O + [H], 387.8
N-H: CP(C)NC(=O)[N]C=O + [H], 488.2
C-H: CP(C)NC(=O)N[C]=O + [H], 398.7